## Enthalpies of homolysis of C=Cc1ccc2cccc(Cl)c2c1 (calculated, isolated molecules, 298.15 K, ±0.6 kcal/mol)

| bond | radicals formed | enthalpy of homolysis (kcal/mol) |
| --- | --- | --- |
| C-C | vinyl radical, [CH]=C + Clc1cccc2cc[c]cc12 | 116.8 |
| C-Cl | C=Cc1ccc2ccc[c]c2c1 + chlorine atom, [Cl] | 97.3 |
| C-H | [CH]=Cc1ccc2cccc(Cl)c2c1 + hydrogen atom, [H] | 110.9 |
| C-H | C=[C]c1ccc2cccc(Cl)c2c1 + hydrogen atom, [H] | 102.5 |
| C-H | C=Cc1[c]cc2cccc(Cl)c2c1 + hydrogen atom, [H] | 112.4 |
| C-H | C=Cc1c[c]c2cccc(Cl)c2c1 + hydrogen atom, [H] | 113.1 |
| C-H | C=Cc1ccc2[c]ccc(Cl)c2c1 + hydrogen atom, [H] | 113.7 |
| C-H | C=Cc1ccc2c[c]cc(Cl)c2c1 + hydrogen atom, [H] | 113.1 |
| C-H | C=Cc1ccc2cc[c]c(Cl)c2c1 + hydrogen atom, [H] | 114.4 |
| C-H | C=Cc1[c]c2c(Cl)cccc2cc1 + hydrogen atom, [H] | 113.9 |